# Weakest bonds, computed (isolated molecules, 298.15 K, from a machine-learned potential, ±2 kJ/mol)

molecule: weakest bond | bond dissociation enthalpy (kJ/mol)
COCCOOC: O-O | 159.7
C#CCCC(=O)OO[N+](=O)[O-]: N-O | 121.7
CC(C)C1CN([N+](=O)[O-])CCO1: N-N | 200.8
CN(Cc1ccco1)[N+](=O)[O-]: N-N | 204.5